Tautomers (calculated, gas phase, 298.15 K, machine-learned potential, ±1.7 kJ/mol)

tautomer A,tautomer B,ΔH (A to B) (kJ/mol),ΔG (A to B) (kJ/mol)
OC(O)=CC1COOC1,O=C(O)CC1COOC1,-95,-98
NC(C=CO)CCO,NC(CC=O)CCO,-18,-19
C=C(O)OC1C=CC1,CC(=O)OC1C=CC1,-106,-109
CCOC(O)C(=N)CN,CCOC(=O)C(N)CN,-75,-76
CCOC(O)C(N)=CN,CCOC(=O)C(N)CN,-83,-83
CCOC(O)C(N)C=N,CCOC(=O)C(N)CN,-78,-79
CCOC(O)=C(N)CN,CCOC(=O)C(N)CN,-106,-105